Computed electron affinities of radicals (gas phase, 298.15 K, from a machine-learned potential, ±0.02 eV):

radical: anion | electron affinity (eV)
COC(=O)CC[CH]C(N)=O: COC(=O)CC[CH-]C(N)=O | 1.623
COC(=O)CCCC([NH])=O: COC(=O)CCCC([NH-])=O | 2.957
[CH2]C(=O)Oc1cc(OC(C)=O)c(N(C)C)o1: [CH2-]C(=O)Oc1cc(OC(C)=O)c(N(C)C)o1 | 2.359
[CH2]C(=O)Oc1cc(OC(C)=O)oc1N(C)C: [CH2-]C(=O)Oc1cc(OC(C)=O)oc1N(C)C | 2.194
O=C([C]1CCC2CCCCC2CC1)c1nccnn1: O=C(c1nccnn1)[C-]1CCC2CCCCC2CC1 | 2.010
CC#CC(C)=C[NH]: CC#CC(C)=C[NH-] | 1.338
[CH2]C(=O)CC=CC[N+](=O)[O-]: [CH2-]C(=O)CC=CC[N+](=O)[O-] | 2.406
CC(=O)[CH]C=CC[N+](=O)[O-]: CC(=O)[CH-]C=CC[N+](=O)[O-] | 2.353
COC(=O)[C](C)CCCN: COC(=O)[C-](C)CCCN | 1.378
COC(=O)C(C)CCC[NH]: COC(=O)C(C)CCC[NH-] | 0.858